Calculated proton affinities of C1NC2SCCC2CO1 (isolated molecules, 298.15 K, from a machine-learned potential, ±0.5 kcal/mol)

ion formed: atom, proton affinity (kcal/mol)
C1[NH2+]C2SCCC2CO1: N, 222.7
C1NC2[SH+]CCC2CO1: S, 201.9